# Calculated conformers (isolated molecules, atoms numbered as in the SMILES, hydrogens last, from a machine-learned potential, ±0.004 eV)

## C=CC[C@@H]1C[C@H]1/C=C\N(C)C

conformer: shape | ΔE (eV)
1: C1-C2-C3-C4 -4°; C2-C3-C4-C5 150°; C5-C6-C7-C8 -166°; C7-C8-N9-C10 10° | 0.000
2: C1-C2-C3-C4 122°; C2-C3-C4-C5 153°; C5-C6-C7-C8 -129°; C7-C8-N9-C10 -165° | 0.019
3: C1-C2-C3-C4 -119°; C2-C3-C4-C5 -82°; C5-C6-C7-C8 158°; C7-C8-N9-C10 -23° | 0.052
4: C1-C2-C3-C4 3°; C2-C3-C4-C5 -83°; C5-C6-C7-C8 157°; C7-C8-N9-C10 156° | 0.059

## CP(C)[C@@]12CCC[C@H]1CNC2

conformer: shape; ΔE (eV)
1: C1-P2-C4-C5 68°; 0.000
2: C1-P2-C4-C5 82°; 0.050
3: C1-P2-C4-C5 -141°; 0.146